# Calculated conformers of CN[C@@H]1NC[C@](B(O)O)(C(N)=O)CN1 (gas phase, atoms numbered as in the SMILES, hydrogens last, machine-learned potential, ±0.4 kJ/mol)

conformer	shape	energy above the lowest (kJ/mol)
1	C1-N2-C3-N4 -69°; C5-C6-B7-O8 20°; C6-B7-O8-H23 176°; C6-B7-O9-H24 4°; C5-C6-C10-N11 11°; N2 on C3 equatorial; B7 on C6 equatorial; C10 on C6 axial; hydrogen bond O9-H···O12 1.97 Å	0.0
2	C1-N2-C3-N4 -172°; C5-C6-B7-O8 52°; C6-B7-O8-H23 -5°; C6-B7-O9-H24 5°; C5-C6-C10-N11 -65°; hydrogen bond O8-H···N4 2.12 Å; hydrogen bond O9-H···O12 1.83 Å; hydrogen bond N11-H···N14 2.23 Å	15.6
3	C1-N2-C3-N4 -79°; C5-C6-B7-O8 -91°; C6-B7-O8-H23 -8°; C6-B7-O9-H24 -177°; C5-C6-C10-N11 -91°; hydrogen bond O8-H···O12 1.76 Å; hydrogen bond N11-H···N14 2.05 Å	20.7
4	C1-N2-C3-N4 -176°; C5-C6-B7-O8 2°; C6-B7-O8-H23 177°; C6-B7-O9-H24 -178°; C5-C6-C10-N11 -176°; N2 on C3 equatorial; B7 on C6 equatorial; C10 on C6 axial; hydrogen bond N4-H···O12 2.29 Å; hydrogen bond N11-H···O9 2.15 Å	40.5
5	C1-N2-C3-N4 -65°; C5-C6-B7-O8 11°; C6-B7-O8-H23 178°; C6-B7-O9-H24 -180°; C5-C6-C10-N11 -105°	55.7